**Computed electron affinities of radicals (gas phase, 298.15 K, ±2 kJ/mol)**

radical: anion, electron affinity (kJ/mol)
C#CC12CCCCC1[N]CC2: C#CC12CCCCC1[N-]CC2, 96.3
COC(=O)C1CCC(F)C([NH])C1: COC(=O)C1CCC(F)C([NH-])C1, 120.4
COC(=O)[C]1CCC(F)C(N)C1: COC(=O)[C-]1CCC(F)C(N)C1, 167.0
NC(=O)[C](O)C(=O)OCC1CC1: NC(=O)[C-](O)C(=O)OCC1CC1, 194.6
NC(=O)C([O])C(=O)OCC1CC1: NC(=O)C([O-])C(=O)OCC1CC1, 287.2
[NH]C(=O)c1c[nH]c2cc(C(F)(F)F)ccc12: [NH-]C(=O)c1c[nH]c2cc(C(F)(F)F)ccc12, 303.2
[C]#CC12CCCCC1NCC2: [C-]#CC12CCCCC1NCC2, 303.4
NC(=O)C1=C[N]c2cc(C(F)(F)F)ccc21: NC(=O)c1c[n-]c2cc(C(F)(F)F)ccc12, 330.4
[NH]C(=O)C(O)C(=O)OCC1CC1: [NH-]C(=O)C(O)C(=O)OCC1CC1, 341.1